Calculated positions (Å), a relaxed molecule. Atoms in no particular order

atom  x (Å)   y (Å)   z (Å)
O1    -0.163  -0.769  0.807
C2    -0.841  -0.780  1.989
H3    1.492   1.362   -1.112
C4    1.051   0.390   -0.884
H5    -0.357  -0.198  2.772
H6    -1.021  -1.805  2.286
H7    1.875   -0.314  -0.763
H8    -0.683  0.657   -2.148
H9    0.981   0.893   1.220
H10   0.684   -0.107  -2.958
H11   -0.530  1.202   0.338
H12   -0.293  -1.028  -1.813
C13   0.320   0.520   0.431
Br14  -2.653  0.025   1.852
C15   0.137   -0.050  -2.018

SMILES: CCCOCBr